Computed vibrations (isolated molecules, harmonic):

**N#C[C@](O)(CCl)CCCl, C5H7Cl2NO**

Harmonic vibrations (cm^-1): 62, 90, 101, 102, 169, 190, 230, 280, 347, 404, 426, 435, 581, 657, 713, 780, 792, 801, 904, 992, 1039, 1093, 1102, 1170, 1189, 1273, 1288, 1306, 1344, 1371, 1406, 1472, 1484, 1506, 2285, 3062, 3097, 3102, 3118, 3169, 3174, 3772
Zero-point energy: 310 kJ/mol
Entropy at 298.15 K (vibrations below 60 cm^-1 counted as 60): 423.6 J/(mol K)
Rotational constants (GHz): 2.469, 0.513, 0.470

**N#C[C@](O)(CCl)Cc1ccc(F)cc1, C10H9ClFNO**

Harmonic vibrations (cm^-1): 31, 51, 73, 102, 139, 162, 175, 229, 293, 314, 340, 387, 417, 423, 425, 432, 504, 538, 594, 629, 647, 703, 732, 789, 802, 834, 850, 871, 890, 932, 960, 982, 1036, 1065, 1073, 1118, 1136, 1181, 1213, 1240, 1271, 1295, 1300, 1324, 1343, 1355, 1385, 1451, 1473, 1492, 1556, 1643, 1661, 2285, 3064, 3096, 3118, 3171, 3176, 3195, 3217, 3219, 3772
Zero-point energy: 450 kJ/mol
Entropy at 298.15 K (vibrations below 60 cm^-1 counted as 60): 477.1 J/(mol K)
Rotational constants (GHz): 1.133, 0.318, 0.304

**N#C[C@](O)(CF)CC(F)(F)F, C5H5F4NO**

Harmonic vibrations (cm^-1): 31, 93, 114, 140, 176, 190, 242, 314, 334, 352, 398, 423, 458, 535, 544, 586, 669, 717, 733, 865, 897, 968, 1063, 1088, 1106, 1156, 1218, 1234, 1290, 1302, 1341, 1378, 1420, 1432, 1482, 1503, 2291, 3086, 3094, 3153, 3160, 3799
Zero-point energy: 277 kJ/mol
Entropy at 298.15 K (vibrations below 60 cm^-1 counted as 60): 426.0 J/(mol K)
Rotational constants (GHz): 1.661, 0.771, 0.697